## Tautomers (calculated, isolated molecules, 298.15 K, from a machine-learned potential, ±2 kJ/mol)

| tautomer A | tautomer B | ΔH (A to B) (kJ/mol) | ΔG (A to B) (kJ/mol) | B at equilibrium (%) |
| --- | --- | --- | --- | --- |
| CN(C)C1=NC(=O)CC(C2CC2)=N1 | CN(C)c1nc(O)cc(C2CC2)n1 | -64 | -60 | >99 |
| CN(C)c1nc(=O)cc(C2CC2)[nH]1 | CN(C)c1nc(O)cc(C2CC2)n1 | -55 | -53 | >99 |
| CN(C)c1nc(C2CC2)cc(=O)[nH]1 | CN(C)c1nc(O)cc(C2CC2)n1 | -17 | -17 | >99 |
| CN(C)c1nc(=O)cc(F)[nH]1 | CN(C)c1nc(O)cc(F)n1 | -71 | -69 | >99 |
| CN(C)C1=NC(=O)CC(F)=N1 | CN(C)c1nc(O)cc(F)n1 | -59 | -56 | >99 |
| CN(C)c1nc(F)cc(=O)[nH]1 | CN(C)c1nc(O)cc(F)n1 | -10 | -10 | 98 |